Distorted molecules: computed forces (eV/Å, ±0.009) and positions (Å); atoms in the order of the SMILES, hydrogens last

O=C[C@H](NBr)C(=O)O

Energy above the relaxed shape: 0.788 eV

atom Fx Fy Fz x y z
O1 0.136 -0.248 -0.142 2.066 0.977 0.563
C2 -0.844 0.686 -0.733 1.374 0.631 -0.356
C3 2.974 -2.873 -2.861 -0.170 0.405 -0.140
N4 1.062 0.571 2.114 -0.412 0.264 1.212
Br5 -1.109 0.527 0.695 -1.959 1.145 1.641
C6 -0.207 -2.244 -4.158 -0.376 -0.954 -0.907
O7 -0.347 2.129 4.584 -0.185 -1.191 -2.150
O8 0.232 1.554 2.788 -0.802 -1.991 -0.178
H9 -0.041 -0.024 0.950 1.703 0.517 -1.429
H10 -0.769 1.299 -0.411 -0.687 1.099 -0.736
H11 -1.105 -0.679 -0.486 0.385 0.750 1.714
H12 0.018 -0.699 -2.339 -0.822 -1.659 0.810

Bond to hydrogen, length, relaxed length, force on H away from its neighbour:
C2–H9 1.128 1.098 -0.913
C3–H10 1.051 1.093 1.469
N4–H11 1.060 1.019 -1.372
O8–H12 1.042 0.976 -2.440

C/C=C(/C)[SiH3]

Energy above the relaxed shape: 9.178 eV

atom Fx Fy Fz x y z
C1 -4.293 -9.500 -3.339 -0.913 -1.371 -0.978
C2 -3.549 6.270 15.616 0.243 -0.717 -1.027
C3 -4.114 -2.478 -1.824 0.441 0.299 0.053
C4 9.933 -27.398 -4.916 1.260 1.482 -0.132
Si5 3.144 0.618 -4.393 -0.865 0.328 1.704
H6 -1.422 2.084 0.451 -0.473 -2.595 -1.085
H7 1.003 1.059 2.905 -1.498 -1.517 -2.060
H8 0.219 0.707 -0.711 -1.541 -1.476 -0.079
H9 8.204 2.234 -11.841 0.741 -0.534 -1.712
H10 -3.856 25.088 4.507 1.196 2.256 0.006
H11 -1.803 1.161 -2.387 2.187 1.180 0.783
H12 -2.044 0.631 3.089 1.969 1.328 -1.234
H13 0.415 -2.572 1.877 -0.745 -0.899 2.247
H14 -2.390 0.470 -0.672 -2.169 0.461 1.311
H15 0.553 1.627 1.638 -0.320 1.485 2.217

Bond to hydrogen, length, relaxed length, force on H away from its neighbour:
C1–H6 1.305 1.090 -2.471
C1–H7 1.239 1.090 -3.136
C1–H8 1.102 1.089 -0.772
C2–H9 0.866 1.089 14.549
C4–H10 0.789 1.090 25.718
C4–H11 1.337 1.091 -3.146
C4–H12 1.319 1.090 -3.752
Si5–H13 1.347 1.477 3.136
Si5–H14 1.368 1.478 2.516
Si5–H15 1.378 1.477 2.195